A distorted molecule: calculated positions (Å) and forces (eV/Å, ±0.009); atoms in the order of the SMILES, hydrogens last

**C=C/C=C\C=C/CF**

Energy above the relaxed shape: 3.855 eV

C1: at (2.144, 0.506, 2.733); force (5.557, 4.759, 9.280)
C2: at (1.643, 0.187, 1.650); force (-3.697, -1.391, -5.350)
C3: at (0.564, 0.939, 1.097); force (-5.544, -1.465, -4.815)
C4: at (-0.550, 0.544, 0.083); force (14.757, -9.111, 6.337)
C5: at (-0.128, -0.717, -0.653); force (-5.346, 4.584, -0.345)
C6: at (-0.914, -1.121, -1.626); force (-1.042, -2.989, -2.769)
C7: at (-2.058, -0.446, -2.230); force (-2.498, 0.914, 1.341)
F8: at (-1.948, -0.311, -3.604); force (-0.076, -0.543, 0.165)
H9: at (2.080, 1.578, 3.315); force (-0.742, -2.583, -1.780)
H10: at (2.987, 0.000, 3.278); force (-1.056, -0.133, -0.995)
H11: at (1.911, -0.737, 1.220); force (0.173, -0.940, -0.628)
H12: at (0.269, 1.880, 1.414); force (0.356, 1.791, 1.446)
H13: at (-1.098, 1.202, -0.185); force (-7.153, 7.844, -3.385)
H14: at (0.519, -1.373, -0.316); force (3.410, -2.490, 1.969)
H15: at (-0.890, -2.121, -2.123); force (1.008, 0.567, 0.671)
H16: at (-3.102, -0.942, -1.919); force (2.255, 0.736, -1.036)
H17: at (-2.095, 0.557, -1.831); force (-0.364, 0.450, -0.105)

Bond to hydrogen, length, relaxed length, force on H away from its neighbour:
C1–H9 1.221 1.082 -3.076
C1–H10 1.124 1.080 -1.214
C2–H11 1.054 1.082 1.124
C3–H12 1.036 1.084 1.968
C4–H13 0.897 1.081 11.132
C5–H14 0.981 1.081 4.590
C6–H15 1.117 1.083 -0.785
C7–H16 1.197 1.090 -2.541
C7–H17 1.080 1.087 0.392